**Calculated isomers (isolated molecules, 298.15 K)**

C17H19NO3S (±4 kJ/mol):

isomer: ΔH relative to the lowest isomer listed (kJ/mol)
CC(C)N(C(=O)c1ccc(S(C)(=O)=O)cc1)c1ccccc1: 0
O=C[C@@]12CCC[C@@]13CCC[C@@]3(C(=O)Oc1cccnc1)CS2: 6
CCOc1ccc(Oc2cc(C)cc(S)c2)cc1N(C)C=O: 57
CCOc1cc(CCc2snc3c2CC3)cc(C)c1C(=O)O: 107
O=S(=O)(c1ccc2cccc(/C=N/O)c2c1)C1CCCCC1: 123
O=C(OC/C=N/OC#CC1CCCCC1)c1cccc(S)c1: 363

C4H7ClN2O (±0.8 kJ/mol):

NC(=O)C/N=C/CCl: 0
NC(=O)C/N=C\CCl: 11

C5H5FO (±0.7 kJ/mol):

C=C/C=C/C(=O)F: 0
C=C/C=C\C(=O)F: 6